## Conformers of C=C(/C=C/CN)[S@@](C)=O, calculated (isolated molecules, atoms numbered as in the SMILES, hydrogens last, ±0.4 kJ/mol)

{"conformer": "1", "shape": "C1-C2-C3-C4 -169°; C3-C4-C5-N6 -5°; C4-C5-N6-H16 173°; C1-C2-S7-C8 -107°", "relative_energy_kj_per_mol": 0.0}
{"conformer": "2", "shape": "C1-C2-C3-C4 -169°; C3-C4-C5-N6 0°; C4-C5-N6-H16 -59°; C1-C2-S7-C8 -107°", "relative_energy_kj_per_mol": 0.4}
{"conformer": "3", "shape": "C1-C2-C3-C4 39°; C3-C4-C5-N6 5°; C4-C5-N6-H16 -172°; C1-C2-S7-C8 -115°", "relative_energy_kj_per_mol": 3.8}
{"conformer": "4", "shape": "C1-C2-C3-C4 40°; C3-C4-C5-N6 124°; C4-C5-N6-H16 174°; C1-C2-S7-C8 -113°", "relative_energy_kj_per_mol": 5.3}
{"conformer": "5", "shape": "C1-C2-C3-C4 42°; C3-C4-C5-N6 1°; C4-C5-N6-H16 -60°; C1-C2-S7-C8 -113°", "relative_energy_kj_per_mol": 5.3}